# Bond lengths and angles of O=C(O)[C@]1(Br)CC[C@@H]([N+](=O)[O-])C1, computed (gas phase, atoms numbered as in the SMILES, hydrogens last)

bond	length (Å)
O1=C2	1.203
C2-O3	1.341
C2-C4	1.520
C4-Br5	1.944
C4-C6	1.526
C6-C7	1.530
C7-C8	1.543
C8-N9	1.500
N9=O10	1.220
N9-O11	1.223
C8-C12	1.539
C12-C4	1.524

angle	value (degrees)
O1-C2-O3	123.4
O1-C2-C4	124.1
O3-C2-C4	112.5
C2-C4-Br5	107.2
C2-C4-C6	111.2
C2-C4-C12	110.8
Br5-C4-C6	112.9
Br5-C4-C12	111.5
C6-C4-C12	103.4
C4-C6-C7	101.6
C6-C7-C8	105.1
C7-C8-N9	110.0
C7-C8-C12	106.2
N9-C8-C12	109.5